# Effects of one substituent (computed, gas phase, 298.15 K, ±0.5 kcal/mol)

## Addition of hydrogen cyanide to the carbonyl group with C#N

substituent: molecule | product | reaction enthalpy (kcal/mol)
carbamoyl: NC(=O)c1cccc(C(=O)CC2CC2)c1 | N#CC(O)(CC1CC1)c1cccc(C(N)=O)c1 | -9.3
mercapto: O=C(CC1CC1)c1cccc(S)c1 | N#CC(O)(CC1CC1)c1cccc(S)c1 | -9.6
acetoxy: CC(=O)Oc1cccc(C(=O)CC2CC2)c1 | CC(=O)Oc1cccc(C(O)(C#N)CC2CC2)c1 | -9.7
methoxycarbonyl: COC(=O)c1cccc(C(=O)CC2CC2)c1 | COC(=O)c1cccc(C(O)(C#N)CC2CC2)c1 | -9.2
ethyl: CCc1cccc(C(=O)CC2CC2)c1 | CCc1cccc(C(O)(C#N)CC2CC2)c1 | -9.9
amino: Nc1cccc(C(=O)CC2CC2)c1 | N#CC(O)(CC1CC1)c1cccc(N)c1 | -9.6
hydroxymethyl: O=C(CC1CC1)c1cccc(CO)c1 | N#CC(O)(CC1CC1)c1cccc(CO)c1 | -10.0
nitro: O=C(CC1CC1)c1cccc([N+](=O)[O-])c1 | N#CC(O)(CC1CC1)c1cccc([N+](=O)[O-])c1 | -9.4

## Bond dissociation enthalpy

substituent: molecule | product | bond dissociation enthalpy (kcal/mol)
nitro: CN(C)C(C#N)C[N+](=O)[O-] | CN(C)C(C#N)[CH][N+](=O)[O-] + [H] | 100.5
bromo: CN(C)C(C#N)CBr | CN(C)C(C#N)[CH]Br + [H] | 98.9
difluoromethyl: CN(C)C(C#N)CC(F)F | CN(C)C(C#N)[CH]C(F)F + [H] | 102.8
silyl: CN(C)C(C#N)C[SiH3] | CN(C)C(C#N)[CH][SiH3] + [H] | 98.8
2-oxopropyl: CC(=O)CCC(C#N)N(C)C | CC(=O)C[CH]C(C#N)N(C)C + [H] | 100.0
H: CC(C#N)N(C)C | [CH2]C(C#N)N(C)C + [H] | 102.6

substituent: molecule | product | bond dissociation enthalpy (kcal/mol)
hydroxy: O=CN(CO)CC(F)(F)F | O=C[N]CC(F)(F)F + [CH2]O | 95.5
silyl: O=CN(C[SiH3])CC(F)(F)F | O=C[N]CC(F)(F)F + [CH2][SiH3] | 88.5
mercapto: O=CN(CS)CC(F)(F)F | O=C[N]CC(F)(F)F + [CH2]S | 88.7
oxiranyl: O=CN(CC1CO1)CC(F)(F)F | O=C[N]CC(F)(F)F + [CH2]C1CO1 | 92.8
H: CN(C=O)CC(F)(F)F | [CH3] + O=C[N]CC(F)(F)F | 93.5
trimethylsilyl: C[Si](C)(C)CN(C=O)CC(F)(F)F | [CH2][Si](C)(C)C + O=C[N]CC(F)(F)F | 90.5
carboxymethyl: O=CN(CCC(=O)O)CC(F)(F)F | O=C[N]CC(F)(F)F + [CH2]CC(=O)O | 94.3